Tautomers, computed (gas phase, 298.15 K, ±2 kJ/mol)

tautomer A: tautomer B, ΔH (A to B) (kJ/mol), ΔG (A to B) (kJ/mol), B at equilibrium (%)
NNCc1c(C=NO)cc(C(N)=O)nc1N: NNCC1=C(N)NC(C(N)=O)=CC1=C=NO, 174.3, 167.9, <1
NNCc1c(C=NO)cc(C(N)=O)nc1N: NNCc1c(CN=O)cc(C(N)=O)nc1N, 85.5, 81.5, <1
NNCc1c(C=NO)cc(C(N)=O)nc1N: N=C1N=C(C(N)=O)C=C(C=NO)C1CNN, 122.9, 119.4, <1
NNCc1c(C=NO)cc(C(N)=O)nc1N: N=C(O)c1cc(CN=O)c(CNN)c(N)n1, 124.2, 124.2, <1
COC(C)=NCNC(C)=O: C=C(O)NCN=C(C)OC, 106.6, 109.5, <1
COC(C)=NCNC(C)=O: COC(C)=NCN=C(C)O, 45.6, 47.5, <1
CN=C(CCC(C)=O)C(=O)O: CN=C(CC=C(C)O)C(=O)O, 53.5, 53.9, <1
CN=C(CCC(C)=O)C(=O)O: C=C(O)CCC(=NC)C(=O)O, 51.2, 53.4, <1
C[Si](C)(C)c1nn[nH]n1: C[Si](C)(C)c1nnn[nH]1, -1.8, -1.9, 69